Calculated geometry and vibrations of O=C(CCO)C(=O)[N+](=O)[O-], C4H5NO5 (gas phase, Å, at the energy minimum):

Frequencies (harmonic, cm-1): 13, 49, 68, 112, 165, 217, 239, 262, 364, 394, 430, 440, 507, 666, 691, 742, 830, 886, 937, 982, 1060, 1102, 1185, 1210, 1259, 1396, 1404, 1405, 1424, 1440, 1513, 1623, 1778, 1845, 3042, 3044, 3088, 3121, 3832
Zero-point energy: 2.775 eV
Entropy at 298.15 K (vibrations below 60 cm^-1 counted as 60): 423.5 J/(mol K)
Rotational constants (GHz): 2.839, 0.749, 0.677

15
C4H5NO5
O 0.96 -0.40 0.93
C 0.36 -0.11 -0.08
C -1.11 0.10 -0.20
C -1.82 -0.11 1.13
O -1.43 0.84 2.09
C 1.17 0.06 -1.37
O 0.76 0.37 -2.44
N 2.64 -0.20 -1.16
O 3.32 0.77 -0.86
O 3.00 -1.35 -1.32
H -1.28 1.12 -0.57
H -1.49 -0.57 -0.98
H -1.64 -1.13 1.48
H -2.89 0.01 0.98
H -0.55 0.61 2.38